# Computed conformers of C1CC[C@H](C[C@H]2CNC[C@H]3CNCC[C@H]32)OC1 (isolated molecules, atoms numbered as in the SMILES, hydrogens last, ±0.1 kcal/mol)

conformer	shape	energy above the lowest (kcal/mol)
1	C3-C4-C5-C6 -51°; C4-C5-C6-C7 172°; C5 on C4 equatorial; C5 on C6 equatorial; C11 on C10 equatorial; C14 on C15 axial; C9 on C10 axial; C6 on C15 equatorial	0.00
2	C3-C4-C5-C6 178°; C4-C5-C6-C7 146°; C5 on C4 equatorial; C5 on C6 axial; C11 on C10 axial; C14 on C15 equatorial; C9 on C10 equatorial; C6 on C15 axial	4.07
3	C3-C4-C5-C6 162°; C4-C5-C6-C7 71°; C5 on C4 equatorial; C5 on C6 axial; C11 on C10 axial; C14 on C15 equatorial; C9 on C10 equatorial; C6 on C15 axial	4.26
4	C3-C4-C5-C6 -93°; C4-C5-C6-C7 57°; C5 on C4 equatorial; C5 on C6 axial; C11 on C10 axial; C14 on C15 equatorial; C9 on C10 equatorial; C6 on C15 axial	5.95
5	C3-C4-C5-C6 64°; C4-C5-C6-C7 59°	6.03